## Bond strengths, computed (isolated molecules, 298.15 K, from a machine-learned potential, ±0.4 kcal/mol)

### FCC(F)Cl

{"bond": "C-Cl", "radicals_formed": "F[CH]CF + [Cl]", "bond_dissociation_enthalpy_kcal_per_mol": 84.3}
{"bond": "C-C", "radicals_formed": "[CH2]F + F[CH]Cl", "bond_dissociation_enthalpy_kcal_per_mol": 91.5}
{"bond": "C-H", "radicals_formed": "FC[C](F)Cl + [H]", "bond_dissociation_enthalpy_kcal_per_mol": 99.7}
{"bond": "C-H", "radicals_formed": "F[CH]C(F)Cl + [H]", "bond_dissociation_enthalpy_kcal_per_mol": 101.1}
{"bond": "C-F", "radicals_formed": "FC[CH]Cl + [F]", "bond_dissociation_enthalpy_kcal_per_mol": 110.7}
{"bond": "C-F", "radicals_formed": "[F] + [CH2]C(F)Cl", "bond_dissociation_enthalpy_kcal_per_mol": 110.8}

### FCCC(F)CCl

{"bond": "C-Cl", "radicals_formed": "[CH2]C(F)CCF + [Cl]", "bond_dissociation_enthalpy_kcal_per_mol": 84.3}
{"bond": "C-C", "radicals_formed": "F[CH]CCF + [CH2]Cl", "bond_dissociation_enthalpy_kcal_per_mol": 90.0}
{"bond": "C-C", "radicals_formed": "[CH2]CF + F[CH]CCl", "bond_dissociation_enthalpy_kcal_per_mol": 91.4}
{"bond": "C-C", "radicals_formed": "[CH2]F + [CH2]C(F)CCl", "bond_dissociation_enthalpy_kcal_per_mol": 93.4}
{"bond": "C-H", "radicals_formed": "FCC[C](F)CCl + [H]", "bond_dissociation_enthalpy_kcal_per_mol": 97.0}
{"bond": "C-H", "radicals_formed": "FCCC(F)[CH]Cl + [H]", "bond_dissociation_enthalpy_kcal_per_mol": 98.1}
{"bond": "C-H", "radicals_formed": "F[CH]CC(F)CCl + [H]", "bond_dissociation_enthalpy_kcal_per_mol": 100.3}
{"bond": "C-H", "radicals_formed": "FC[CH]C(F)CCl + [H]", "bond_dissociation_enthalpy_kcal_per_mol": 102.3}
{"bond": "C-F", "radicals_formed": "FCC[CH]CCl + [F]", "bond_dissociation_enthalpy_kcal_per_mol": 112.5}
{"bond": "C-F", "radicals_formed": "[F] + [CH2]CC(F)CCl", "bond_dissociation_enthalpy_kcal_per_mol": 112.9}